# Bonds broken and formed, calculated (gas phase, 298.15 K, bond dissociation enthalpies in kJ/mol, from a machine-learned potential, ±2 kJ/mol)

C#CNC(COC)C(=O)O + hydrogen fluoride (F) -> fluoroacetylene (C#CF) + COCC(N)C(=O)O: ΔH 92.2 kJ/mol
  broken: C-N in C#CNC(COC)C(=O)O 489.5, F-H in hydrogen fluoride (F) 570.3
  formed: C-F in fluoroacetylene (C#CF) 542.4, N-H in COCC(N)C(=O)O 425.2

C=C(C)NC(CC(C)=O)C(=O)O + chlorine (ClCl) -> C=C(CCl)NC(CC(C)=O)C(=O)O + hydrogen chloride (Cl): ΔH -110.2 kJ/mol
  broken: C-H in C=C(C)NC(CC(C)=O)C(=O)O 384.2, Cl-Cl in chlorine (ClCl) 242.0
  formed: C-Cl in C=C(CCl)NC(CC(C)=O)C(=O)O 305.3, H-Cl in hydrogen chloride (Cl) 431.1

C=CCC(Nc1ccncc1)C(=O)O + chlorine (ClCl) -> C=CCCl + O=C(O)C(Cl)Nc1ccncc1: ΔH -81.8 kJ/mol
  broken: C-C in C=CCC(Nc1ccncc1)C(=O)O 232.7, Cl-Cl in chlorine (ClCl) 242.0
  formed: C-Cl in C=CCCl 290.4, C-Cl in O=C(O)C(Cl)Nc1ccncc1 266.1

C=CCNC(C#CC)C(=O)O + ammonia (N) -> C=CCNN + CC#CCC(=O)O: ΔH 105.0 kJ/mol
  broken: N-C in C=CCNC(C#CC)C(=O)O 280.5, N-H in ammonia (N) 448.6
  formed: N-N in C=CCNN 270.8, C-H in CC#CCC(=O)O 353.3

C=CCNC(C(=O)O)[N+](=O)[O-] + water (O) -> C=CCNO + O=C(O)C[N+](=O)[O-]: ΔH 184.6 kJ/mol
  broken: N-C in C=CCNC(C(=O)O)[N+](=O)[O-] 357.7, O-H in water (O) 496.4
  formed: N-O in C=CCNO 264.5, C-H in O=C(O)C[N+](=O)[O-] 405.0